Tautomers, computed (gas phase, 298.15 K, ±0.5 kcal/mol):

tautomer A: tautomer B | ΔH (A to B) (kcal/mol) | ΔG (A to B) (kcal/mol)
C=CC=C(C(=C)C)C(O)=CC#N: C=CC=C(C(=C)C)C(=O)CC#N | -1.3 | -1.4
CC1C=C(O)N(C(F)(F)F)CC1: CC1CCN(C(F)(F)F)C(=O)C1 | -20.0 | -20.1
C=C(O)c1cncc(N)c1: CC(=O)c1cncc(N)c1 | -12.4 | -12.7
C[Si](C)(C)c1cc(=N)cc[nH]1: C[Si](C)(C)c1cc(N)ccn1 | -14.3 | -14.2